Geometry (calculated, isolated molecules, Å, at the energy minimum)

O=CNC(=S)Nc1ccc(F)cc1, C8H7FN2OS:

Rotational constants (GHz): 1.393, 0.372, 0.294

20
O=CNC(=S)Nc1ccc(F)cc1 C8H7FN2OS
H 0.17 1.27 -0.96
F 2.22 -3.84 1.29
H -1.33 -1.09 1.54
C -0.36 -1.31 1.11
H -1.38 4.10 -1.96
C 0.20 -0.44 0.18
H 3.10 -2.12 -0.42
H -2.63 2.98 -0.46
C 0.33 -2.46 1.49
H -0.09 -3.14 2.21
C -0.94 3.17 -1.59
H 1.89 -0.06 -1.10
N -1.75 2.55 -0.69
C 2.14 -1.88 -0.00
O 0.14 2.77 -1.97
C 1.45 -0.74 -0.37
C 1.56 -2.72 0.93
C -1.55 1.34 0.01
N -0.39 0.75 -0.28
S -2.76 0.86 1.03

Fc1cnnc(N[C@H]([C@H]2CC[C@@H](OC(F)(F)F)S2)C(F)(F)F)c1, C11H10F7N3OS:

Rotational constants (GHz): 0.289, 0.213, 0.146

33
Fc1cnnc(N[C@H]([C@H]2CC[C@@H](OC(F)(F)F)S2)C(F)(F)F)c1 C11H10F7N3OS
F -1.60 -1.51 3.64
H -0.22 2.70 2.71
C -1.27 -1.53 2.34
C 0.40 -3.48 -1.26
C 0.71 1.28 -1.25
C 0.52 -1.15 -1.43
O -1.27 -0.30 1.80
H 1.74 1.02 -1.49
C 0.29 2.31 -2.29
H -1.33 -2.24 -1.02
C -0.74 2.30 0.65
F -2.17 -2.26 1.70
C 0.65 1.86 0.18
H -1.00 0.11 -1.00
C -0.84 2.01 2.14
F 0.92 3.48 -2.09
H 1.35 2.69 0.23
N -0.08 0.09 -1.43
C -0.27 -2.29 -1.22
C -0.27 0.61 2.32
H -0.90 3.35 0.43
H 2.33 -4.42 -1.55
N 1.82 -1.20 -1.68
F -0.09 -2.14 2.25
H -1.52 1.73 0.13
N 2.45 -2.38 -1.72
C 1.77 -3.49 -1.51
F -1.03 2.57 -2.25
F -0.24 -4.63 -1.06
S 1.25 0.59 1.36
H -1.86 2.06 2.51
F 0.57 1.90 -3.52
H -0.05 0.36 3.36

OB(O)c1cc(-c2ccco2)n[nH]1, C7H7BN2O3:

Rotational constants (GHz): 2.673, 0.370, 0.325

20
OB(O)c1cc(-c2ccco2)n[nH]1 C7H7BN2O3
H -3.90 1.10 3.03
H 3.15 -2.03 -0.70
N 0.56 0.78 -1.82
N -0.49 1.11 -1.06
H 3.69 -0.49 -3.62
H -2.82 1.93 0.63
B 2.60 -0.71 -2.03
C -2.47 1.15 1.28
C -0.39 0.31 0.00
C 0.73 -0.53 -0.09
O 2.89 -0.13 -3.22
H 0.72 1.26 -2.69
O -1.21 -0.51 2.09
O 3.42 -1.68 -1.54
C 1.34 -0.20 -1.29
C -3.02 0.72 2.53
C -1.38 0.38 1.07
H 1.04 -1.27 0.63
C -2.23 -0.28 2.97
H -2.24 -0.91 3.84